**Calculated conformers (gas phase, atoms numbered as in the SMILES, hydrogens last, ±0.004 eV)**

Fc1ccc(/C=C\C=N\[SiH3])cc1:

conformer: shape | energy above the lowest (eV)
- 1: C4-C5-C6-C7 -142°; C6-C7-C8-N9 -173° | 0.000
- 2: C4-C5-C6-C7 -88°; C6-C7-C8-N9 -177° | 0.072
- 3: C4-C5-C6-C7 13°; C6-C7-C8-N9 -15° | 0.145
- 4: C4-C5-C6-C7 -90°; C6-C7-C8-N9 -180° | 0.149

Fc1ccc(/C=C/C=N/c2ccc(Cl)cc2)cc1:

- 1: C4-C5-C6-C7 179°; C6-C7-C8-N9 179°; C8-N9-C10-C11 -43° | 0.000
- 2: C4-C5-C6-C7 10°; C6-C7-C8-N9 9°; C8-N9-C10-C11 -139° | 0.112
- 3: C4-C5-C6-C7 175°; C6-C7-C8-N9 -2°; C8-N9-C10-C11 93° | 0.181

Fc1ccc(/C=C/C=N\c2ccc(Cl)cc2)cc1:

- 1: C4-C5-C6-C7 175°; C6-C7-C8-N9 -180°; C8-N9-C10-C11 -111° | 0.000
- 2: C4-C5-C6-C7 1°; C6-C7-C8-N9 -176°; C8-N9-C10-C11 -124° | 0.001
- 3: C4-C5-C6-C7 174°; C6-C7-C8-N9 179°; C8-N9-C10-C11 -95° | 0.005
- 4: C4-C5-C6-C7 -1°; C6-C7-C8-N9 -22°; C8-N9-C10-C11 -74° | 0.171
- 5: C4-C5-C6-C7 -9°; C6-C7-C8-N9 24°; C8-N9-C10-C11 -114° | 0.172

Fc1ccc(/C=C\C=N/c2ccc(Cl)cc2)cc1:

- 1: C4-C5-C6-C7 146°; C6-C7-C8-N9 169°; C8-N9-C10-C11 -58° | 0.000
- 2: C4-C5-C6-C7 46°; C6-C7-C8-N9 50°; C8-N9-C10-C11 -128° | 0.084
- 3: C4-C5-C6-C7 -90°; C6-C7-C8-N9 180°; C8-N9-C10-C11 -92° | 0.110

Fc1ccc(/C=C\C=N\c2ccc(Cl)cc2)cc1:

- 1: C4-C5-C6-C7 -141°; C6-C7-C8-N9 -174°; C8-N9-C10-C11 -42° | 0.000
- 2: C4-C5-C6-C7 1°; C6-C7-C8-N9 2°; C8-N9-C10-C11 -140° | 0.160
- 3: C4-C5-C6-C7 -147°; C6-C7-C8-N9 20°; C8-N9-C10-C11 143° | 0.205

Fc1ccc(/N=C\C=C/Br)cc1:

- 1: C4-C5-N6-C7 62°; N6-C7-C8-C9 -176° | 0.000
- 2: C4-C5-N6-C7 -90°; N6-C7-C8-C9 -179° | 0.013
- 3: C4-C5-N6-C7 -50°; N6-C7-C8-C9 -60° | 0.185